# Computed conformers (gas phase, atoms numbered as in the SMILES, hydrogens last, machine-learned potential, ±0.1 kcal/mol)

## COc1ccc(CS[C@@H]2SCC[C@H]2SC)cc1N

{"conformer": "1", "shape": "C1-O2-C3-C4 1°; C5-C6-C7-S8 109°; C6-C7-S8-C9 -62°; C7-S8-C9-S10 -158°; C12-C13-S14-C15 -80°", "relative_energy_kcal_per_mol": 0.00}
{"conformer": "2", "shape": "C1-O2-C3-C4 0°; C5-C6-C7-S8 114°; C6-C7-S8-C9 -55°; C7-S8-C9-S10 -65°; C12-C13-S14-C15 -173°", "relative_energy_kcal_per_mol": 0.68}
{"conformer": "3", "shape": "C1-O2-C3-C4 -1°; C5-C6-C7-S8 80°; C6-C7-S8-C9 52°; C7-S8-C9-S10 -170°; C12-C13-S14-C15 -73°", "relative_energy_kcal_per_mol": 0.89}
{"conformer": "4", "shape": "C1-O2-C3-C4 0°; C5-C6-C7-S8 47°; C6-C7-S8-C9 56°; C7-S8-C9-S10 -167°; C12-C13-S14-C15 -171°", "relative_energy_kcal_per_mol": 1.25}
{"conformer": "5", "shape": "C1-O2-C3-C4 1°; C5-C6-C7-S8 114°; C6-C7-S8-C9 -56°; C7-S8-C9-S10 -69°; C12-C13-S14-C15 74°", "relative_energy_kcal_per_mol": 1.75}

## C=C/C=C(\OC)C(=O)CCO

{"conformer": "1", "shape": "C1-C2-C3-C4 -179°; C3-C4-O5-C6 -128°; C3-C4-C7-O8 -170°; C4-C7-C9-C10 179°; C7-C9-C10-O11 -63°; hydrogen bond O11-H···O8 2.16 Å", "relative_energy_kcal_per_mol": 0.00}
{"conformer": "2", "shape": "C1-C2-C3-C4 -179°; C3-C4-O5-C6 89°; C3-C4-C7-O8 -8°; C4-C7-C9-C10 -175°; C7-C9-C10-O11 -64°; hydrogen bond O11-H···O8 2.15 Å", "relative_energy_kcal_per_mol": 0.04}
{"conformer": "3", "shape": "C1-C2-C3-C4 177°; C3-C4-O5-C6 -86°; C3-C4-C7-O8 5°; C4-C7-C9-C10 -179°; C7-C9-C10-O11 -63°; hydrogen bond O11-H···O8 2.16 Å", "relative_energy_kcal_per_mol": 0.31}
{"conformer": "4", "shape": "C1-C2-C3-C4 -179°; C3-C4-O5-C6 -3°; C3-C4-C7-O8 1°; C4-C7-C9-C10 176°; C7-C9-C10-O11 64°; hydrogen bond O11-H···O8 2.15 Å", "relative_energy_kcal_per_mol": 0.79}
{"conformer": "5", "shape": "C1-C2-C3-C4 -180°; C3-C4-O5-C6 -120°; C3-C4-C7-O8 -173°; C4-C7-C9-C10 180°; C7-C9-C10-O11 -179°", "relative_energy_kcal_per_mol": 2.38}

## O=[N+]([O-])CS(=O)(=O)NCF

{"conformer": "1", "shape": "O1-N2-C4-S5 50°; N2-C4-S5-O6 175°; C4-S5-N8-C9 -75°; S5-N8-C9-F10 72°", "relative_energy_kcal_per_mol": 0.00}
{"conformer": "2", "shape": "O1-N2-C4-S5 -45°; N2-C4-S5-O6 -166°; C4-S5-N8-C9 -79°; S5-N8-C9-F10 103°", "relative_energy_kcal_per_mol": 4.22}
{"conformer": "3", "shape": "O1-N2-C4-S5 114°; N2-C4-S5-O6 -163°; C4-S5-N8-C9 90°; S5-N8-C9-F10 -93°", "relative_energy_kcal_per_mol": 4.35}
{"conformer": "4", "shape": "O1-N2-C4-S5 -80°; N2-C4-S5-O6 -60°; C4-S5-N8-C9 -74°; S5-N8-C9-F10 78°", "relative_energy_kcal_per_mol": 4.41}

## C[C@@H]1CNCCCC[C@@H]1/C=C/C1CCCCC1

{"conformer": "1", "shape": "C8-C9-C10-C11 113°; C10-C11-C12-C13 -118°; C11 on C12 equatorial", "relative_energy_kcal_per_mol": 0.00}
{"conformer": "2", "shape": "C8-C9-C10-C11 114°; C10-C11-C12-C13 3°; C11 on C12 equatorial", "relative_energy_kcal_per_mol": 0.36}
{"conformer": "3", "shape": "C8-C9-C10-C11 -11°; C10-C11-C12-C13 -118°; C11 on C12 equatorial", "relative_energy_kcal_per_mol": 0.98}
{"conformer": "4", "shape": "C8-C9-C10-C11 115°; C10-C11-C12-C13 122°; C11 on C12 equatorial", "relative_energy_kcal_per_mol": 0.99}